Pair of linked rings of single atoms of Be and O, Be12O12, computed

Start (Å):
Be 3.18 -0.07 0.04
Be 2.76 1.50 -0.03
Be 1.41 2.58 0.07
Be 0.06 3.12 -0.03
Be -1.75 2.84 -0.01
Be -2.67 1.59 0.07
Be -3.16 -0.01 0.03
Be -2.78 -1.65 0.07
Be -1.63 -2.95 0.08
Be -0.07 -3.09 0.09
Be 1.60 -2.65 -0.07
Be 2.64 -1.58 0.01
O 6.64 -0.10 0.08
O 6.01 -0.02 1.58
O 4.86 0.00 2.75
O 3.33 -0.01 3.18
O 1.68 -0.01 2.83
O 0.67 -0.01 1.54
O 0.28 0.04 0.01
O 0.42 -0.01 -1.56
O 1.63 -0.03 -2.88
O 3.34 0.08 -3.10
O 4.84 0.01 -2.80
O 6.10 0.09 -1.67

Relaxed: Be12O4 and 4 O2
Energy released: 4686 kJ/mol, ±2%